# Calculated deprotonation enthalpy by substituent (gas phase, 298.15 K, machine-learned potential, ±0.5 kcal/mol)

substituent	molecule	product	deprotonation enthalpy (kcal/mol)
nitro	O=C1CC([N+](=O)[O-])CN1Br	O=C1C[C-]([N+](=O)[O-])CN1Br	339.0
formyl	O=CC1CC(=O)N(Br)C1	O=C[C-]1CC(=O)N(Br)C1	347.2
acetyl	CC(=O)C1CC(=O)N(Br)C1	CC(=O)[C-]1CC(=O)N(Br)C1	351.3
carboxy	O=C(O)C1CC(=O)N(Br)C1	O=C(O)[C-]1CC(=O)N(Br)C1	351.7
methylsulfonyl	CS(=O)(=O)C1CC(=O)N(Br)C1	CS(=O)(=O)[C-]1CC(=O)N(Br)C1	351.8
methoxycarbonyl	COC(=O)C1CC(=O)N(Br)C1	COC(=O)[C-]1CC(=O)N(Br)C1	354.9
cyano	N#CC1CC(=O)N(Br)C1	N#C[C-]1CC(=O)N(Br)C1	355.2
carbamoyl	NC(=O)C1CC(=O)N(Br)C1	NC(=O)[C-]1CC(=O)N(Br)C1	358.0